**Oxime formation with NO by substituent (calculated, isolated molecules, 298.15 K, machine-learned potential, ±0.04 eV)**

| substituent | molecule | product | reaction enthalpy (eV) |
| --- | --- | --- | --- |
| cyano | N#CCC(=O)Cc1ccc(C(F)(F)F)cc1 | N#CCC(Cc1ccc(C(F)(F)F)cc1)=NO + O | -0.527 |
| carboxy | O=C(O)CC(=O)Cc1ccc(C(F)(F)F)cc1 | O=C(O)CC(Cc1ccc(C(F)(F)F)cc1)=NO + O | -0.527 |
| methoxymethyl | COCCC(=O)Cc1ccc(C(F)(F)F)cc1 | COCCC(Cc1ccc(C(F)(F)F)cc1)=NO + O | -0.520 |
| cyanomethyl | N#CCCC(=O)Cc1ccc(C(F)(F)F)cc1 | N#CCCC(Cc1ccc(C(F)(F)F)cc1)=NO + O | -0.516 |
| H | CC(=O)Cc1ccc(C(F)(F)F)cc1 | CC(Cc1ccc(C(F)(F)F)cc1)=NO + O | -0.506 |
| isopropyl | CC(C)CC(=O)Cc1ccc(C(F)(F)F)cc1 | CC(C)CC(Cc1ccc(C(F)(F)F)cc1)=NO + O | -0.464 |
| 2-hydroxyethyl | O=C(CCCO)Cc1ccc(C(F)(F)F)cc1 | OCCCC(Cc1ccc(C(F)(F)F)cc1)=NO + O | -0.432 |
| hydroxy | O=C(CO)Cc1ccc(C(F)(F)F)cc1 | OCC(Cc1ccc(C(F)(F)F)cc1)=NO + O | -0.401 |